Bonds broken and formed (computed, gas phase, 298.15 K, bond dissociation enthalpies in kJ/mol, ±2 kJ/mol):

CCCOCC + OO -> CCOO + CCCO; broken O-C in CCCOCC 360, O-O in OO 210; formed O-O in CCOO 185, C-O in CCCO 393; ΔH 570 - 578 = -8 kJ/mol

CCCOCC#N + BrBr -> CBr + N#CCOCCBr; broken C-C in CCCOCC#N 380, Br-Br in BrBr 192; formed C-Br in CBr 294, C-Br in N#CCOCCBr 295; ΔH 572 - 589 = -17 kJ/mol